## Conformers, computed (gas phase, atoms numbered as in the SMILES, hydrogens last, ±0.004 eV)

### OC[C@@H]1CC[C@H]1B(O)O

conformer  shape                                                                                                                        ΔE (eV)
1          H10-O1-C2-C3 -176°; O1-C2-C3-C4 170°; C5-C6-B7-O8 -28°; C6-B7-O8-H19 180°; C6-B7-O9-H20 -1°; hydrogen bond O9-H···O1 1.93 Å  0.000
2          H10-O1-C2-C3 84°; O1-C2-C3-C4 171°; C5-C6-B7-O8 157°; C6-B7-O8-H19 -2°; C6-B7-O9-H20 -180°; hydrogen bond O8-H···O1 1.97 Å   0.033
3          H10-O1-C2-C3 83°; O1-C2-C3-C4 171°; C5-C6-B7-O8 157°; C6-B7-O8-H19 -1°; C6-B7-O9-H20 0°; hydrogen bond O8-H···O1 1.98 Å      0.122

### OC[C@@H]1CC[C@@H]1C(F)F

conformer  shape                                                    ΔE (eV)
1          H10-O1-C2-C3 -71°; O1-C2-C3-C4 178°; C5-C6-C7-F8 72°     0.000
2          H10-O1-C2-C3 176°; O1-C2-C3-C4 169°; C5-C6-C7-F8 -44°    0.021
3          H10-O1-C2-C3 79°; O1-C2-C3-C4 40°; C5-C6-C7-F8 -169°     0.044
4          H10-O1-C2-C3 72°; O1-C2-C3-C4 170°; C5-C6-C7-F8 75°      0.062
5          H10-O1-C2-C3 -179°; O1-C2-C3-C4 -68°; C5-C6-C7-F8 -171°  0.064

### OC[C@@H]1CC[C@H]1C(F)F

conformer  shape                                                   ΔE (eV)
1          H10-O1-C2-C3 -48°; O1-C2-C3-C4 -180°; C5-C6-C7-F8 55°   0.000
2          H10-O1-C2-C3 178°; O1-C2-C3-C4 168°; C5-C6-C7-F8 -68°   0.007
3          H10-O1-C2-C3 86°; O1-C2-C3-C4 55°; C5-C6-C7-F8 172°     0.033
4          H10-O1-C2-C3 -75°; O1-C2-C3-C4 53°; C5-C6-C7-F8 169°    0.033
5          H10-O1-C2-C3 -178°; O1-C2-C3-C4 -69°; C5-C6-C7-F8 -70°  0.045

### OC[C@@H]1CC[C@H]1F

conformer  shape                                ΔE (eV)
1          H8-O1-C2-C3 178°; O1-C2-C3-C4 51°    0.000
2          H8-O1-C2-C3 -75°; O1-C2-C3-C4 52°    0.025
3          H8-O1-C2-C3 -179°; O1-C2-C3-C4 -68°  0.040
4          H8-O1-C2-C3 -65°; O1-C2-C3-C4 -66°   0.046
5          H8-O1-C2-C3 -180°; O1-C2-C3-C4 174°  0.070

### OC[C@@H]1CC[C@@H]1c1ccc(F)cc1

conformer  shape                                                    ΔE (eV)
1          H14-O1-C2-C3 -65°; O1-C2-C3-C4 176°; C5-C6-C7-C8 163°    0.000
2          H14-O1-C2-C3 -175°; O1-C2-C3-C4 180°; C5-C6-C7-C8 171°   0.047
3          H14-O1-C2-C3 -179°; O1-C2-C3-C4 -70°; C5-C6-C7-C8 -167°  0.056
4          H14-O1-C2-C3 58°; O1-C2-C3-C4 -73°; C5-C6-C7-C8 16°      0.062
5          H14-O1-C2-C3 65°; O1-C2-C3-C4 178°; C5-C6-C7-C8 -7°      0.072

### OC[C@@H]1CC[C@H]1c1ccc(F)cc1

conformer  shape                                                   ΔE (eV)
1          H14-O1-C2-C3 -180°; O1-C2-C3-C4 53°; C5-C6-C7-C8 48°    0.000
2          H14-O1-C2-C3 -50°; O1-C2-C3-C4 175°; C5-C6-C7-C8 -127°  0.006
3          H14-O1-C2-C3 -72°; O1-C2-C3-C4 54°; C5-C6-C7-C8 -135°   0.012
4          H14-O1-C2-C3 59°; O1-C2-C3-C4 -70°; C5-C6-C7-C8 -126°   0.023
5          H14-O1-C2-C3 178°; O1-C2-C3-C4 -69°; C5-C6-C7-C8 125°   0.052